## Bond lengths and angles (calculated, isolated molecules, atoms numbered as in the SMILES, hydrogens last)

### CN(C)CSCS

bond: length (Å)
- C1-N2: 1.449
- N2-C3: 1.451
- N2-C4: 1.433
- C4-S5: 1.845
- S5-C6: 1.805
- C6-S7: 1.811
- C1-H8: 1.099
- C1-H9: 1.089
- C1-H10: 1.090
- C3-H11: 1.089
- C3-H12: 1.098
- C3-H13: 1.089
- C4-H14: 1.088
- C4-H15: 1.090
- C6-H16: 1.087
- C6-H17: 1.087
- S7-H18: 1.337

angle: value (degrees)
- C1-N2-C3: 111.3
- C1-N2-C4: 113.6
- C3-N2-C4: 112.9
- N2-C4-S5: 117.9
- C4-S5-C6: 101.7
- S5-C6-S7: 116.3

### NCC/C=C/Cl

bond: length (Å)
- N1-C2: 1.459
- C2-C3: 1.525
- C3-C4: 1.497
- C4=C5: 1.329
- C5-Cl6: 1.729
- N1-H7: 1.011
- N1-H8: 1.012
- C2-H9: 1.090
- C2-H10: 1.097
- C3-H11: 1.092
- C3-H12: 1.090
- C4-H13: 1.084
- C5-H14: 1.079

angle: value (degrees)
- N1-C2-C3: 109.7
- C2-C3-C4: 111.6
- C3-C4-C5: 122.9
- C4-C5-Cl6: 122.7

### NCC/C=C\Cl

bond: length (Å)
- N1-C2: 1.455
- C2-C3: 1.535
- C3-C4: 1.492
- C4=C5: 1.331
- C5-Cl6: 1.731
- N1-H7: 1.012
- N1-H8: 1.013
- C2-H9: 1.091
- C2-H10: 1.090
- C3-H11: 1.092
- C3-H12: 1.090
- C4-H13: 1.085
- C5-H14: 1.078

angle: value (degrees)
- N1-C2-C3: 115.5
- C2-C3-C4: 111.6
- C3-C4-C5: 126.9
- C4-C5-Cl6: 123.7

### CO[C@@](O)(C[Si](C)(C)C)OC(C)=O

bond: length (Å)
- C1-O2: 1.427
- O2-C3: 1.364
- C3-O4: 1.380
- C3-C5: 1.513
- C5-Si6: 1.888
- Si6-C7: 1.864
- Si6-C8: 1.870
- Si6-C9: 1.870
- C3-O10: 1.480
- O10-C11: 1.335
- C11-C12: 1.498
- C11=O13: 1.213
- C1-H14: 1.089
- C1-H15: 1.085
- C1-H16: 1.086
- O4-H17: 0.968
- C5-H18: 1.092
- C5-H19: 1.093
- C7-H20: 1.092
- C7-H21: 1.089
- C7-H22: 1.091
- C8-H23: 1.091
- C8-H24: 1.091
- C8-H25: 1.091
- C9-H26: 1.090
- C9-H27: 1.092
- C9-H28: 1.091
- C12-H29: 1.088
- C12-H30: 1.088
- C12-H31: 1.084

angle: value (degrees)
- C1-O2-C3: 115.5
- O2-C3-O4: 109.6
- O2-C3-C5: 108.7
- O2-C3-O10: 105.2
- O4-C3-C5: 114.6
- O4-C3-O10: 108.7
- C5-C3-O10: 109.6
- C3-C5-Si6: 119.0
- C5-Si6-C7: 112.0
- C5-Si6-C8: 105.3
- C5-Si6-C9: 111.0
- C7-Si6-C8: 109.5
- C7-Si6-C9: 109.9
- C8-Si6-C9: 109.0

### c1cc2c(ccc3cncnc32)cn1

bond: length (Å)
- C1:C2: 1.376
- C2:C3: 1.403
- C3:C4: 1.405
- C4:C5: 1.433
- C5:C6: 1.356
- C6:C7: 1.431
- C7:C8: 1.406
- C8:N9: 1.318
- N9:C10: 1.351
- C10:N11: 1.317
- N11:C12: 1.351
- C4:C13: 1.411
- C13:N14: 1.318
- N14:C1: 1.353
- C12:C3: 1.444
- C12:C7: 1.404
- C1-H15: 1.081
- C2-H16: 1.079
- C5-H17: 1.082
- C6-H18: 1.082
- C8-H19: 1.085
- C10-H20: 1.081
- C13-H21: 1.085

angle: value (degrees)
- C2-C1-N14: 123.9
- C1-C2-C3: 118.7
- C2-C3-C4: 118.3
- C2-C3-C12: 123.0
- C4-C3-C12: 118.7
- C3-C4-C5: 120.7
- C3-C4-C13: 117.6
- C5-C4-C13: 121.7
- C4-C5-C6: 120.6
- C5-C6-C7: 120.0
- C6-C7-C8: 123.2
- C6-C7-C12: 120.8
- C8-C7-C12: 115.9
- C7-C8-N9: 123.0

### COc1cc(N(C)C)cc(C(C)(C)C)n1

bond: length (Å)
- C1-O2: 1.423
- O2-C3: 1.351
- C3:C4: 1.396
- C4:C5: 1.392
- C5-N6: 1.376
- N6-C7: 1.449
- N6-C8: 1.447
- C5:C9: 1.415
- C9:C10: 1.380
- C10-C11: 1.522
- C11-C12: 1.531
- C11-C13: 1.532
- C11-C14: 1.525
- C10:N15: 1.351
- N15:C3: 1.317
- C1-H16: 1.088
- C1-H17: 1.085
- C1-H18: 1.088
- C4-H19: 1.077
- C7-H20: 1.086
- C7-H21: 1.088
- C7-H22: 1.095
- C8-H23: 1.096
- C8-H24: 1.086
- C8-H25: 1.088
- C9-H26: 1.075
- C12-H27: 1.091
- C12-H28: 1.091
- C12-H29: 1.088
- C13-H30: 1.091
- C13-H31: 1.088
- C13-H32: 1.091
- C14-H33: 1.090
- C14-H34: 1.091
- C14-H35: 1.091

angle: value (degrees)
- C1-O2-C3: 116.1
- O2-C3-C4: 115.5
- O2-C3-N15: 119.1
- C4-C3-N15: 125.5
- C3-C4-C5: 117.9
- C4-C5-N6: 121.8
- C4-C5-C9: 117.2
- N6-C5-C9: 121.0
- C5-N6-C7: 118.7
- C5-N6-C8: 118.1
- C7-N6-C8: 116.7
- C5-C9-C10: 119.9
- C9-C10-C11: 122.7
- C9-C10-N15: 122.7